## Bonds broken and formed (calculated, gas phase, 298.15 K, bond dissociation enthalpies in kJ/mol, machine-learned potential, ±1.8 kJ/mol)

Cn1cccn1 + C (methane) -> Cc1ccnn1C + [H][H] (hydrogen); broken C-H in Cn1cccn1 499.3, C-H in C (methane) 438.0; formed C-C in Cc1ccnn1C 464.3, H-H in [H][H] (hydrogen) 435.4; ΔH 937.3 - 899.7 = 37.6 kJ/mol